Reaction enthalpies from bond strengths, computed (gas phase, 298.15 K, bond dissociation enthalpies in kJ/mol, from a machine-learned potential, ±2 kJ/mol)

C#CCOC(=O)CC(N)=O + hydrogen chloride (Cl) → chloroacetylene (C#CCl) + COC(=O)CC(N)=O
Broken: C-C in C#CCOC(=O)CC(N)=O 507.6, Cl-H in hydrogen chloride (Cl) 431.1
Formed: C-Cl in chloroacetylene (C#CCl) 458.6, C-H in COC(=O)CC(N)=O 418.5
ΔH = 938.7 - 877.1 = 61.6 kJ/mol